Conformers of CC(C)(C)C/C=N\CC#N (computed, gas phase, atoms numbered as in the SMILES, hydrogens last, ±0.1 kcal/mol)

conformer: shape | energy above the lowest (kcal/mol)
1: C1-C2-C5-C6 176°; C2-C5-C6-N7 -133°; C6-N7-C8-C9 73° | 0.00
2: C1-C2-C5-C6 176°; C2-C5-C6-N7 111°; C6-N7-C8-C9 73° | 0.12
3: C1-C2-C5-C6 -175°; C2-C5-C6-N7 -100°; C6-N7-C8-C9 120° | 0.45
4: C1-C2-C5-C6 -64°; C2-C5-C6-N7 100°; C6-N7-C8-C9 124° | 0.80
5: C1-C2-C5-C6 59°; C2-C5-C6-N7 111°; C6-N7-C8-C9 -178° | 0.92